# Enthalpies of homolysis of C=COCCCO, calculated (isolated molecules, 298.15 K, ±0.4 kcal/mol)

| bond | radicals formed | enthalpy of homolysis (kcal/mol) |
| --- | --- | --- |
| C-O | C=C[O] + [CH2]CCO | 67.5 |
| C-C | [CH2]COC=C + [CH2]O | 88.4 |
| C-C | [CH2]OC=C + [CH2]CO | 90.1 |
| C-H | C=COCC[CH]O + [H] (hydrogen atom) | 93.8 |
| C-O | [CH2]CCOC=C + [OH] (hydroxyl radical) | 95.2 |
| C-H | C=CO[CH]CCO + [H] (hydrogen atom) | 97.4 |
| C-H | C=COC[CH]CO + [H] (hydrogen atom) | 101.1 |
| C-O | [CH]=C (vinyl radical) + [O]CCCO | 101.5 |
| O-H | C=COCCC[O] + [H] (hydrogen atom) | 105.4 |
| C-H | C=[C]OCCCO + [H] (hydrogen atom) | 110.0 |
| C-H | [CH]=COCCCO + [H] (hydrogen atom) | 112.9 |